# Tautomeric equilibria, calculated (gas phase, 298.15 K, from a machine-learned potential, ±0.5 kcal/mol)

tautomer A: tautomer B, ΔH (A to B) (kcal/mol), ΔG (A to B) (kcal/mol), B at equilibrium (%)
- CC(=O)C1COC(C=O)C1: CC(O)=C1COC(C=O)C1, 10.2, 9.8, <1
- CC(=O)C1COC(C=O)C1: CC(O)=C1COC(=CO)C1, 15.3, 15.0, <1
- CC(=O)C1COC(C=O)C1: C=C(O)C1COC(=CO)C1, 15.4, 15.6, <1
- CC(=O)C1COC(C=O)C1: C=C(O)C1COC(C=O)C1, 11.2, 11.8, <1
- CC(=O)C1COC(C=[N+]=[N-])C1: C=C(O)C1COC(C=[N+]=[N-])C1, 10.4, 11.5, <1
- CC(=O)C1COC(C=[N+]=[N-])C1: CC(O)=C1COC(C=[N+]=[N-])C1, 9.5, 9.7, <1